Calculated reaction enthalpies from bond strengths (gas phase, 298.15 K, bond dissociation enthalpies in kJ/mol, from a machine-learned potential, ±2 kJ/mol)

COC(=O)OCC(=O)O + CCl → C + O=C(O)COC(=O)OCCl: ΔH -11.8 kJ/mol
  broken: H-C in COC(=O)OCC(=O)O 419.3, C-Cl in CCl 349.7
  formed: H-C in C 438.0, C-Cl in O=C(O)COC(=O)OCCl 342.8